Distorted molecules: calculated positions (Å) and forces (eV/Å, ±0.009); atoms in the order of the SMILES, hydrogens last

COc1ccc(C/N=C\[C@@H]2CO2)cc1:

Energy above the relaxed shape: 1.645 eV

| atom | x (Å) | y (Å) | z (Å) | Fx (eV/Å) | Fy (eV/Å) | Fz (eV/Å) |
| --- | --- | --- | --- | --- | --- | --- |
| C1 | 3.927 | -1.691 | -0.352 | -0.071 | -1.439 | 4.352 |
| O2 | 3.400 | -0.657 | 0.494 | 0.170 | 0.161 | -1.088 |
| C3 | 2.043 | -0.521 | 0.561 | 0.114 | -2.864 | -0.508 |
| C4 | 1.077 | -1.492 | 0.188 | 3.037 | -0.037 | -1.492 |
| C5 | -0.258 | -1.299 | 0.356 | 2.779 | 3.504 | 2.543 |
| C6 | -0.612 | -0.185 | 1.137 | -3.858 | -2.024 | -1.200 |
| C7 | -2.146 | -0.015 | 1.405 | 1.284 | -1.963 | 0.955 |
| N8 | -2.598 | 1.269 | 1.112 | -0.178 | 2.564 | 0.509 |
| C9 | -2.608 | 1.729 | -0.058 | -1.919 | 0.889 | -1.609 |
| C10 | -2.410 | 0.949 | -1.302 | 1.079 | -1.551 | -1.115 |
| C11 | -1.489 | 1.524 | -2.280 | 0.759 | -0.181 | -1.522 |
| O12 | -2.864 | 1.530 | -2.589 | -0.384 | -0.489 | 1.404 |
| C13 | 0.334 | 0.674 | 1.558 | -4.446 | 3.220 | 2.059 |
| C14 | 1.583 | 0.519 | 1.254 | 5.301 | 2.927 | 1.496 |
| H15 | 5.002 | -1.621 | -0.341 | 0.178 | 0.350 | -0.068 |
| H16 | 3.539 | -1.715 | -1.294 | -1.081 | 0.257 | -2.561 |
| H17 | 3.661 | -2.652 | 0.193 | 0.416 | 0.695 | -0.963 |
| H18 | 1.495 | -2.322 | -0.364 | -0.450 | -0.346 | -0.022 |
| H19 | -0.872 | -2.002 | 0.040 | -3.088 | -2.826 | -1.331 |
| H20 | -2.351 | -0.221 | 2.487 | 0.176 | 0.115 | -0.850 |
| H21 | -2.686 | -0.787 | 0.827 | 0.232 | 0.133 | 0.142 |
| H22 | -2.975 | 2.794 | -0.317 | 0.708 | -1.470 | 0.845 |
| H23 | -2.374 | -0.193 | -1.308 | -0.478 | 1.789 | 0.245 |
| H24 | -0.879 | 0.887 | -2.951 | -0.362 | 0.256 | 0.702 |
| H25 | -1.096 | 2.516 | -2.151 | 0.275 | 0.261 | 0.349 |
| H26 | 0.012 | 1.604 | 2.105 | 0.317 | -1.183 | -0.427 |
| H27 | 2.308 | 1.238 | 1.722 | -0.512 | -0.746 | -0.848 |

CP(C)/C=N/C(=O)CCC#N:

Energy above the relaxed shape: 0.909 eV

| atom | x (Å) | y (Å) | z (Å) | Fx (eV/Å) | Fy (eV/Å) | Fz (eV/Å) |
| --- | --- | --- | --- | --- | --- | --- |
| C1 | -2.388 | 0.436 | 0.785 | 3.232 | 3.112 | -2.028 |
| P2 | -2.216 | 0.039 | -1.018 | -1.863 | -0.123 | 0.705 |
| C3 | -2.249 | -1.808 | -0.977 | 1.308 | -0.334 | 0.571 |
| C4 | -0.513 | 0.314 | -1.236 | 2.403 | 0.025 | -1.093 |
| N5 | 0.230 | 1.148 | -0.583 | -0.928 | -0.982 | 0.047 |
| C6 | 1.564 | 1.201 | -0.964 | 0.754 | 2.155 | -0.821 |
| O7 | 1.943 | 1.523 | -2.086 | -0.446 | -0.804 | 0.962 |
| C8 | 2.565 | 1.147 | 0.182 | -0.187 | -3.662 | -1.072 |
| C9 | 2.083 | 0.364 | 1.416 | -2.599 | 2.051 | 0.133 |
| C10 | 1.617 | -0.984 | 1.105 | 0.059 | 0.994 | 0.612 |
| N11 | 1.136 | -2.017 | 0.955 | -0.246 | -0.883 | -0.344 |
| H12 | -1.687 | -0.121 | 1.329 | 1.214 | -0.874 | 0.731 |
| H13 | -2.084 | 1.556 | 0.923 | -1.057 | -1.991 | -0.147 |
| H14 | -3.301 | 0.156 | 1.099 | -3.355 | -0.302 | 1.087 |
| H15 | -3.212 | -2.230 | -0.707 | -0.189 | 0.350 | 0.082 |
| H16 | -2.008 | -2.197 | -1.968 | 0.099 | 0.047 | 0.086 |
| H17 | -1.479 | -2.168 | -0.235 | -0.761 | 0.191 | -0.793 |
| H18 | -0.029 | -0.219 | -2.113 | -0.541 | 0.282 | 0.857 |
| H19 | 2.865 | 2.087 | 0.479 | 0.570 | 2.134 | 0.364 |
| H20 | 3.405 | 0.608 | -0.305 | -0.127 | 0.504 | 0.590 |
| H21 | 1.157 | 0.996 | 1.879 | 1.993 | -1.735 | -1.036 |
| H22 | 2.826 | 0.342 | 2.177 | 0.666 | -0.157 | 0.506 |

CC(=S)OCC#N:

Energy above the relaxed shape: 0.369 eV

| atom | x (Å) | y (Å) | z (Å) | Fx (eV/Å) | Fy (eV/Å) | Fz (eV/Å) |
| --- | --- | --- | --- | --- | --- | --- |
| C1 | -0.641 | -0.302 | -1.991 | -1.430 | -5.574 | 1.958 |
| C2 | -0.775 | -0.281 | -0.503 | -0.043 | -0.120 | 0.066 |
| S3 | -2.108 | -0.676 | 0.340 | 0.010 | 0.012 | 0.014 |
| O4 | 0.385 | 0.120 | 0.043 | -0.029 | 0.002 | -0.043 |
| C5 | 0.429 | 0.202 | 1.464 | -0.020 | 0.036 | 0.011 |
| C6 | 1.766 | 0.672 | 1.824 | 0.015 | 0.002 | 0.008 |
| N7 | 2.810 | 1.045 | 2.149 | -0.005 | -0.005 | -0.003 |
| H8 | 0.170 | -0.974 | -2.269 | -0.038 | -0.098 | 0.032 |
| H9 | -1.567 | -0.625 | -2.448 | -0.019 | -0.095 | 0.031 |
| H10 | -0.409 | 0.575 | -2.300 | 1.545 | 5.865 | -2.073 |
| H11 | -0.327 | 0.897 | 1.828 | 0.016 | -0.023 | -0.004 |
| H12 | 0.236 | -0.774 | 1.906 | -0.001 | -0.001 | 0.004 |